Geometry (computed, isolated molecules, Å, at the energy minimum)

**O=C=C(CC1CC1)C(=O)O, C7H8O3**

Rotational constants (GHz): 2.329, 0.863, 0.654

18
C7H8O3
O 2.680 0.384 -0.621
C 1.771 -0.272 -0.347
C 0.717 -1.019 -0.043
C -0.676 -0.436 -0.003
C -0.737 0.951 -0.579
C -1.750 1.921 -0.053
C -0.293 2.110 0.273
C 0.936 -2.423 0.271
O 0.060 -3.196 0.567
O 2.240 -2.784 0.195
H -1.339 -1.112 -0.544
H -1.025 -0.418 1.032
H -0.511 1.022 -1.636
H -2.204 2.608 -0.749
H -2.399 1.578 0.739
H 0.024 1.886 1.282
H 0.233 2.924 -0.200
H 2.271 -3.723 0.415

**O=C=C(CC1CC1)C(F)F, C7H8F2O**

Rotational constants (GHz): 1.941, 0.829, 0.674

18
C7H8F2O
O -2.875 -0.105 0.068
C -1.869 0.202 -0.422
C -0.731 0.548 -0.992
C 0.598 0.053 -0.467
C 0.437 -1.015 0.579
C 1.463 -1.147 1.663
C 0.098 -0.602 1.986
C -0.793 1.477 -2.145
F -0.201 0.922 -3.241
F -0.082 2.612 -1.883
H 1.183 -0.320 -1.309
H 1.148 0.897 -0.043
H -0.012 -1.936 0.229
H 1.708 -2.138 2.010
H 2.289 -0.451 1.651
H -0.576 -1.223 2.555
H 0.020 0.458 2.181
H -1.805 1.769 -2.420

**O=C=C(CC1CC1)c1ccc(F)cc1, C12H11FO**

Rotational constants (GHz): 1.735, 0.320, 0.276

25
C12H11FO
O -0.428 1.690 -2.469
C -0.289 1.100 -1.476
C -0.151 0.428 -0.346
C 1.153 0.555 0.411
C 2.082 1.577 -0.186
C 3.564 1.391 -0.053
C 2.899 1.192 -1.388
C -1.244 -0.442 0.115
C -1.043 -1.302 1.197
C -2.058 -2.141 1.649
C -3.278 -2.113 1.007
F -4.264 -2.920 1.437
C -3.520 -1.273 -0.067
C -2.502 -0.440 -0.504
H 1.658 -0.416 0.425
H 0.931 0.812 1.451
H 1.723 2.597 -0.157
H 3.909 0.511 0.471
H 4.175 2.269 0.082
H 3.064 1.933 -2.155
H 2.794 0.178 -1.748
H -0.085 -1.329 1.698
H -1.905 -2.807 2.485
H -4.490 -1.274 -0.541
H -2.693 0.224 -1.337